Acidities of CCC=CC[N+](=O)[O-] (computed, gas phase, 298.15 K, ±0.5 kcal/mol)

ion formed,atom,deprotonation enthalpy (kcal/mol)
CCC=C[CH-][N+](=O)[O-],C,344.7